Computed conformers (isolated molecules, atoms numbered as in the SMILES, hydrogens last, machine-learned potential, ±0.1 kcal/mol)

**CC#Cc1cc(S[C@@](F)(CBr)C[P@](C)CC#N)c([C@@H](N)F)nn1**

| conformer | shape | ΔE (kcal/mol) |
| --- | --- | --- |
| 1 | C5-C6-S7-C8 -26°; C6-S7-C8-F9 65°; S7-C8-C10-Br11 178°; S7-C8-C12-P13 -66°; C8-C12-P13-C14 -157° | 0.00 |
| 2 | C5-C6-S7-C8 -70°; C6-S7-C8-F9 69°; S7-C8-C10-Br11 -57°; S7-C8-C12-P13 171°; C8-C12-P13-C14 -89° | 0.97 |
| 3 | C5-C6-S7-C8 -41°; C6-S7-C8-F9 65°; S7-C8-C10-Br11 -177°; S7-C8-C12-P13 -81°; C8-C12-P13-C14 -179° | 1.20 |
| 4 | C5-C6-S7-C8 74°; C6-S7-C8-F9 -57°; S7-C8-C10-Br11 -164°; S7-C8-C12-P13 -172°; C8-C12-P13-C14 -74° | 4.41 |
| 5 | C5-C6-S7-C8 -59°; C6-S7-C8-F9 -158°; S7-C8-C10-Br11 -53°; S7-C8-C12-P13 169°; C8-C12-P13-C14 -90° | 6.07 |

**CC#Cc1cc(S[C@@](F)(CBr)C[P@](C)CC#N)c([C@H](N)F)nn1**

| conformer | shape | ΔE (kcal/mol) |
| --- | --- | --- |
| 1 | C5-C6-S7-C8 -92°; C6-S7-C8-F9 163°; S7-C8-C10-Br11 -59°; S7-C8-C12-P13 163°; C8-C12-P13-C14 -88° | 0.00 |
| 2 | C5-C6-S7-C8 65°; C6-S7-C8-F9 -73°; S7-C8-C10-Br11 -179°; S7-C8-C12-P13 -67°; C8-C12-P13-C14 -103° | 0.67 |
| 3 | C5-C6-S7-C8 -27°; C6-S7-C8-F9 64°; S7-C8-C10-Br11 46°; S7-C8-C12-P13 -77°; C8-C12-P13-C14 -177° | 1.82 |
| 4 | C5-C6-S7-C8 -10°; C6-S7-C8-F9 -42°; S7-C8-C10-Br11 -177°; S7-C8-C12-P13 87°; C8-C12-P13-C14 66° | 3.09 |
| 5 | C5-C6-S7-C8 -110°; C6-S7-C8-F9 -93°; S7-C8-C10-Br11 177°; S7-C8-C12-P13 57°; C8-C12-P13-C14 -104° | 3.36 |